Weakest bonds of unstable molecules, computed (isolated molecules, 298.15 K, from a machine-learned potential, ±0.02 eV)

molecule,weakest bond,bond dissociation enthalpy (eV)
CN(CS(C)(=O)=O)[N+](=O)[O-],N-N,1.974